## Electron affinities of radicals, calculated (gas phase, 298.15 K, from a machine-learned potential, ±1.9 kJ/mol)

| radical | anion | electron affinity (kJ/mol) |
| --- | --- | --- |
| NCC[C](N)C(N)=O | NCC[C-](N)C(N)=O | 99 |
| CNC1C[N]CO1 | CNC1C[N-]CO1 | 118 |
| [NH]C(CCN)C(N)=O | [NH-]C(CCN)C(N)=O | 161 |
| [CH2]C(=O)NCC=CBr | [CH2-]C(=O)NCC=CBr | 172 |
| C=CN(C)C[CH]C#N | C=CN(C)C[CH-]C#N | 177 |
| C=CCC1O[C]1C#N | C=CCC1O[C-]1C#N | 189 |
| [NH]c1ccccc1CO | [NH-]c1ccccc1CO | 198 |
| Nc1ccccc1C[O] | Nc1ccccc1C[O-] | 239 |
| C#C[CH]C(=O)F | C#C[CH-]C(=O)F | 241 |
| CNC(=O)[CH]P(=O)(O)O | CNC(=O)[CH-]P(=O)(O)O | 280 |
| CC(=O)[N]CC=CBr | CC(=O)[N-]CC=CBr | 291 |
| [NH]C(=O)C(N)CCN | [NH-]C(=O)C(N)CCN | 301 |
| [C]#CCC(=O)F | [C-]#CCC(=O)F | 325 |
| O=C[CH]C(=O)C[N+](=O)[O-] | O=C[CH-]C(=O)C[N+](=O)[O-] | 337 |
| CON(C)C([O])=O | CON(C)C(=O)[O-] | 347 |
| CNC(=O)CP([O])(=O)O | CNC(=O)CP(=O)([O-])O | 446 |